Heats of reaction (computed, gas phase, 298.15 K, ±0.5 to 1.2 kcal/mol)

| reaction | type | heat of reaction (kcal/mol) |
| --- | --- | --- |
| COc1ccc2cc(C(N)CCC3CC3P(C)C)ncc2c1 + C (methane) -> CC1CC1P(C)C + CCC(N)c1cc2ccc(OC)cc2cn1 | exchange of groups with methane | 4.9 |
| COc1ccc2cc(C(N)CCC3CC3P(C)C)ncc2c1 + O[N+](=O)[O-] (nitric acid) -> COc1cc2cnc(C(N)CCC3CC3P(C)C)cc2cc1[N+](=O)[O-] + O (water) | nitration of the aromatic ring with nitric acid | -21.0 |
| NCc1cccc(CCCc2ccccc2)c1 + O[N+](=O)[O-] (nitric acid) -> NCc1cccc(CCCc2ccccc2)c1[N+](=O)[O-] + O (water) | nitration of the aromatic ring with nitric acid | -28.5 |
| NCc1cccc(CCCc2ccccc2)c1 + ClCl (chlorine) -> NCc1cccc(CCCc2ccccc2Cl)c1 + Cl (hydrogen chloride) | chlorination of the aromatic ring | -29.9 |
| N#CC1OC1C1CC1 + O (water) -> N#CC(O)C(O)C1CC1 | opening of the epoxide with water | -22.8 |
| N#CC1OC1C1CC1 + ClCl (chlorine) -> N#CC1OC1C1(Cl)CC1 + Cl (hydrogen chloride) | chlorination of a saturated carbon | -28.1 |
| COC(=O)CSCc1ccccc1 + O[N+](=O)[O-] (nitric acid) -> COC(=O)CSCc1cccc([N+](=O)[O-])c1 + O (water) | nitration of the aromatic ring with nitric acid | -30.4 |
| COC(=O)CSCc1ccccc1 + O[N+](=O)[O-] (nitric acid) -> COC(=O)CSCc1ccc([N+](=O)[O-])cc1 + O (water) | nitration of the aromatic ring with nitric acid | -30.8 |
| CC(=O)Nc1cc(C(C)(C)C)nc(C(F)(F)F)c1 + C (methane) -> CC (ethane) + CC(=O)Nc1cc(C(C)C)nc(C(F)(F)F)c1 | exchange of groups with methane | 4.4 |
| CC(=O)Nc1cc(C(C)(C)C)nc(C(F)(F)F)c1 + C (methane) -> CC (ethane) + CC(C)(C)c1cc(NC=O)cc(C(F)(F)F)n1 | exchange of groups with methane | 9.2 |
| CC(=O)Oc1ccc(OC(C)=O)nc1 + ClCl (chlorine) -> CC(=O)Oc1ccc(OC(=O)CCl)nc1 + Cl (hydrogen chloride) | chlorination of a saturated carbon | -22.3 |
| CC(=O)Oc1ccc(OC(C)=O)nc1 + O (water) -> CC(=O)O (acetic acid) + CC(=O)Oc1ccc(O)cn1 | hydrolysis of the C(=O)-O bond | -2.0 |
| CSc1cc(Cc2ccccc2)ccc1C(N)=O + ClCl (chlorine) -> CSc1cc(C(Cl)c2ccccc2)ccc1C(N)=O + Cl (hydrogen chloride) | chlorination of a saturated carbon | -27.6 |
| CSc1cc(Cc2ccccc2)ccc1C(N)=O + O[N+](=O)[O-] (nitric acid) -> CSc1cc(Cc2ccccc2[N+](=O)[O-])ccc1C(N)=O + O (water) | nitration of the aromatic ring with nitric acid | -28.9 |
| O=C(CBr)NO + C (methane) -> CCBr (bromoethane) + O=CNO | exchange of groups with methane | 6.5 |
| O=C(CBr)NO + O (water) -> NO (hydroxylamine) + O=C(O)CBr | hydrolysis of the C(=O)-N bond | 5.4 |